# Isomers, computed (isolated molecules, 298.15 K)

## C5H8N4O (±0.5 kcal/mol)

isomer: enthalpy above the lowest of these (kcal/mol)
CC(=O)Nc1cn[nH]c1N: 0.0
CCc1cnn(C(N)=O)n1: 2.5
NCCC(=O)c1nc[nH]n1: 10.7
CNc1[nH]nnc1C(C)=O: 19.8
CCn1nnnc1CC=O: 34.9
CCO/C=C\c1nnn[nH]1: 44.3
NNc1cccnc1NO: 56.5
Nc1cnncc1CNO: 57.0

## C14H22N4S (±0.3 kcal/mol)

CCN1CC[C@@]2(/C=C/Cc3ncns3)CCCN[C@@H]12: 0.0
CCN1CC[C@@]2(/C=C\Cc3ncns3)CCCN[C@@H]12: 1.2
CCN1CC[C@@]2(/C=C/Cc3ncns3)CCCN[C@H]12: 3.4
CCN1CC[C@@]2(/C=C\Cc3ncns3)CCCN[C@H]12: 5.8

## C14H27NO2 (±0.3 kcal/mol)

CO[C@@H]1NCCCCC[C@H]1OC1CCCCC1: 0.0
CO[C@@H]1NCCCCC[C@@H]1OC1CCCCC1: 1.8

## C8H14O2S (±0.2 kcal/mol)

CS(=O)(=O)[C@@H]1CC[C@@H]2C[C@@H]2C1: 0.0
CS(=O)(=O)[C@@H]1CC[C@H]2C[C@H]2C1: 0.3
CS(=O)(=O)[C@@H]1CC[C@@H]2C[C@H]2C1: 28.8